Reaction enthalpies from bond strengths, calculated (gas phase, 298.15 K, bond dissociation enthalpies in kJ/mol, ±2 kJ/mol)

ClCC1COO1 + ammonia, N -> NC1COO1 + chloromethane, CCl: ΔH 7.5 kJ/mol
  broken: C-C in ClCC1COO1 364.3, N-H in ammonia, N 448.6
  formed: C-N in NC1COO1 390.6, C-H in chloromethane, CCl 414.8

FC(F)(F)CCC(S)CBr + chlorine, ClCl -> SC(CCl)CBr + FC(F)(F)CCl: ΔH -72.7 kJ/mol
  broken: C-C in FC(F)(F)CCC(S)CBr 385.2, Cl-Cl in chlorine, ClCl 242.0
  formed: C-Cl in SC(CCl)CBr 354.4, C-Cl in FC(F)(F)CCl 345.5